Vibrations, computed (isolated molecules, harmonic)

NC(=O)[C@H](O)Cc1nc(OC(=O)n2ncnn2)cnc1O, C9H9N7O5:

Frequencies (harmonic, cm-1): 21, 24, 37, 55, 62, 71, 111, 118, 162, 180, 199, 223, 260, 311, 337, 363, 394, 405, 412, 455, 475, 493, 502, 517, 526, 549, 595, 611, 642, 672, 693, 698, 714, 733, 751, 756, 812, 822, 876, 900, 906, 921, 940, 982, 998, 1026, 1059, 1100, 1113, 1126, 1162, 1191, 1194, 1199, 1253, 1272, 1278, 1290, 1318, 1321, 1343, 1372, 1400, 1415, 1426, 1448, 1454, 1485, 1497, 1507, 1601, 1610, 1628, 1735, 1876, 3054, 3080, 3142, 3202, 3299, 3494, 3593, 3715, 3734
Zero-point energy: 133.4 kcal/mol
Entropy at 298.15 K (vibrations below 60 cm^-1 counted as 60): 574.1 J/(mol K)
Rotational constants (GHz): 0.655, 0.157, 0.141

O=C(O)[C@H]1CCC[C@@H]1CO, C7H12O3:

Frequencies (harmonic, cm-1): 19, 68, 133, 177, 184, 230, 285, 363, 404, 426, 484, 524, 586, 627, 662, 734, 797, 872, 886, 934, 962, 988, 1010, 1017, 1069, 1101, 1114, 1147, 1174, 1188, 1204, 1252, 1260, 1294, 1301, 1318, 1332, 1340, 1351, 1372, 1391, 1429, 1446, 1498, 1499, 1517, 1526, 1794, 3006, 3030, 3039, 3045, 3048, 3056, 3065, 3096, 3113, 3124, 3768, 3784
Zero-point energy: 119.3 kcal/mol
Entropy at 298.15 K (vibrations below 60 cm^-1 counted as 60): 408.1 J/(mol K)
Rotational constants (GHz): 1.576, 1.298, 0.801

O=C(O)[C@H]1N[C@@H]1[SiH3], C3H7NO2Si:

Frequencies (harmonic, cm-1): 74, 116, 133, 182, 251, 307, 447, 576, 620, 636, 666, 735, 812, 844, 881, 941, 948, 961, 969, 1048, 1101, 1165, 1179, 1205, 1281, 1313, 1372, 1465, 1805, 2254, 2264, 2272, 3132, 3195, 3478, 3771
Zero-point energy: 63.5 kcal/mol
Entropy at 298.15 K (vibrations below 60 cm^-1 counted as 60): 368.8 J/(mol K)
Rotational constants (GHz): 5.173, 1.134, 1.038

N#CCCC(=O)/N=C/C(N)=O, C6H7N3O2:

Frequencies (harmonic, cm-1): 27, 56, 63, 71, 130, 151, 153, 232, 272, 294, 362, 371, 493, 530, 550, 588, 603, 679, 735, 792, 895, 941, 963, 1013, 1047, 1070, 1105, 1149, 1197, 1310, 1317, 1342, 1404, 1416, 1466, 1481, 1611, 1691, 1774, 1782, 2301, 3060, 3084, 3101, 3112, 3132, 3603, 3746
Zero-point energy: 83.3 kcal/mol
Entropy at 298.15 K (vibrations below 60 cm^-1 counted as 60): 456.6 J/(mol K)
Rotational constants (GHz): 3.235, 0.381, 0.359

N#CCCC(=O)/N=C\C(N)=O, C6H7N3O2:

Frequencies (harmonic, cm-1): 34, 43, 70, 89, 162, 188, 209, 271, 294, 362, 422, 435, 502, 525, 572, 602, 630, 662, 747, 807, 848, 905, 958, 978, 1018, 1056, 1108, 1156, 1218, 1262, 1367, 1376, 1397, 1406, 1463, 1471, 1636, 1722, 1753, 1762, 2301, 3062, 3082, 3110, 3135, 3157, 3578, 3713
Zero-point energy: 83.8 kcal/mol
Entropy at 298.15 K (vibrations below 60 cm^-1 counted as 60): 439.6 J/(mol K)
Rotational constants (GHz): 1.639, 0.862, 0.678

COCC[C@H](O)C(O)O, C5H12O4:

Frequencies (harmonic, cm-1): 76, 106, 124, 179, 206, 248, 272, 282, 344, 402, 436, 448, 469, 522, 593, 721, 761, 854, 859, 962, 972, 1003, 1090, 1101, 1112, 1133, 1167, 1189, 1224, 1249, 1253, 1298, 1319, 1358, 1390, 1396, 1421, 1427, 1457, 1471, 1482, 1503, 1504, 1511, 1523, 3020, 3024, 3049, 3057, 3070, 3095, 3102, 3116, 3143, 3515, 3774, 3835
Zero-point energy: 114.7 kcal/mol
Entropy at 298.15 K (vibrations below 60 cm^-1 counted as 60): 404.6 J/(mol K)
Rotational constants (GHz): 2.026, 1.393, 1.120